**Enthalpies of homolysis (calculated, isolated molecules, 298.15 K, machine-learned potential, ±0.4 kcal/mol)**

**O=C(Cl)CCCl**

bond: radicals formed, enthalpy of homolysis (kcal/mol)
C-Cl: O=[C]CCCl + [Cl], 84.1
C-C: O=[C]Cl + [CH2]CCl, 85.4
C-C: [CH2]C(=O)Cl + [CH2]Cl, 83.3
C-Cl: [CH2]CC(=O)Cl + [Cl], 83.5
C-H: O=C(Cl)[CH]CCl + [H], 94.5
C-H: O=C(Cl)C[CH]Cl + [H], 98.1

**O=C(Cl)CCF**

C-Cl: O=[C]CCF + [Cl], 84.2
C-C: O=[C]Cl + [CH2]CF, 86.2
C-C: [CH2]C(=O)Cl + [CH2]F, 86.3
C-F: [CH2]CC(=O)Cl + [F], 111.4
C-H: O=C(Cl)[CH]CF + [H], 94.8
C-H: O=C(Cl)C[CH]F + [H], 100.0

**O=C(Cl)CCO**

C-Cl: O=[C]CCO + [Cl], 84.6
C-C: O=[C]Cl + [CH2]CO, 88.5
C-C: [CH2]C(=O)Cl + [CH2]O, 83.9
C-O: [CH2]CC(=O)Cl + [OH], 95.5
C-H: O=C(Cl)[CH]CO + [H], 95.5
C-H: O=C(Cl)C[CH]O + [H], 95.8
O-H: [O]CCC(=O)Cl + [H], 107.3